Conformers of C=CCC[C@@H](N)CN, calculated (gas phase, atoms numbered as in the SMILES, hydrogens last, ±0.1 kcal/mol)

| conformer | shape | ΔE (kcal/mol) |
| --- | --- | --- |
| 1 | C1-C2-C3-C4 -114°; C2-C3-C4-C5 68°; C3-C4-C5-N6 62°; C4-C5-N6-H17 56°; C4-C5-C7-N8 178° | 0.00 |
| 2 | C1-C2-C3-C4 124°; C2-C3-C4-C5 -60°; C3-C4-C5-N6 -175°; C4-C5-N6-H17 -166°; C4-C5-C7-N8 -53° | 0.23 |
| 3 | C1-C2-C3-C4 -117°; C2-C3-C4-C5 -177°; C3-C4-C5-N6 63°; C4-C5-N6-H17 55°; C4-C5-C7-N8 178° | 0.24 |
| 4 | C1-C2-C3-C4 112°; C2-C3-C4-C5 57°; C3-C4-C5-N6 53°; C4-C5-N6-H17 53°; C4-C5-C7-N8 178° | 0.32 |
| 5 | C1-C2-C3-C4 125°; C2-C3-C4-C5 -71°; C3-C4-C5-N6 75°; C4-C5-N6-H17 -174°; C4-C5-C7-N8 -177° | 1.30 |